Conformers (calculated, isolated molecules, atoms numbered as in the SMILES, hydrogens last, ±0.4 kJ/mol)

CC[N@@]1C[C@H]1c1ccccc1

{"conformer": "1", "shape": "C1-C2-N3-C4 -158°; C4-C5-C6-C7 172°", "relative_energy_kj_per_mol": 0.0}
{"conformer": "2", "shape": "C1-C2-N3-C4 88°; C4-C5-C6-C7 -29°", "relative_energy_kj_per_mol": 0.6}
{"conformer": "3", "shape": "C1-C2-N3-C4 1°; C4-C5-C6-C7 -32°", "relative_energy_kj_per_mol": 16.6}

CC[N@@]1C[C@@H]1c1cccs1

{"conformer": "1", "shape": "C1-C2-N3-C4 -154°; C4-C5-C6-C7 -66°", "relative_energy_kj_per_mol": 0.0}
{"conformer": "2", "shape": "C1-C2-N3-C4 86°; C4-C5-C6-C7 -63°", "relative_energy_kj_per_mol": 0.7}
{"conformer": "3", "shape": "C1-C2-N3-C4 -154°; C4-C5-C6-C7 49°", "relative_energy_kj_per_mol": 3.9}
{"conformer": "4", "shape": "C1-C2-N3-C4 88°; C4-C5-C6-C7 54°", "relative_energy_kj_per_mol": 5.4}

CN(C)[C@@H]1CN1C(=O)O

{"conformer": "1", "shape": "C1-N2-C4-C5 25°; C5-N6-C7-O8 -36°; N6-C7-O9-H19 177°", "relative_energy_kj_per_mol": 0.0}
{"conformer": "2", "shape": "C1-N2-C4-C5 147°; C5-N6-C7-O8 -43°; N6-C7-O9-H19 176°", "relative_energy_kj_per_mol": 2.2}
{"conformer": "3", "shape": "C1-N2-C4-C5 159°; C5-N6-C7-O8 -140°; N6-C7-O9-H19 174°", "relative_energy_kj_per_mol": 6.0}
{"conformer": "4", "shape": "C1-N2-C4-C5 21°; C5-N6-C7-O8 -6°; N6-C7-O9-H19 5°", "relative_energy_kj_per_mol": 8.8}
{"conformer": "5", "shape": "C1-N2-C4-C5 149°; C5-N6-C7-O8 -15°; N6-C7-O9-H19 6°", "relative_energy_kj_per_mol": 14.9}

CN(C)[C@@H]1C[N@@]1P(C)C

{"conformer": "1", "shape": "C1-N2-C4-C5 149°; C5-N6-P7-C8 -97°", "relative_energy_kj_per_mol": 0.0}
{"conformer": "2", "shape": "C1-N2-C4-C5 -91°; C5-N6-P7-C8 -95°", "relative_energy_kj_per_mol": 0.5}
{"conformer": "3", "shape": "C1-N2-C4-C5 29°; C5-N6-P7-C8 -97°", "relative_energy_kj_per_mol": 5.0}
{"conformer": "4", "shape": "C1-N2-C4-C5 146°; C5-N6-P7-C8 -155°", "relative_energy_kj_per_mol": 11.5}

CN(C)[C@@H]1C[N@@]1S(C)(=O)=O

{"conformer": "1", "shape": "C1-N2-C4-C5 24°; C5-N6-S7-C8 168°", "relative_energy_kj_per_mol": 0.0}
{"conformer": "2", "shape": "C1-N2-C4-C5 -89°; C5-N6-S7-C8 -105°", "relative_energy_kj_per_mol": 1.0}
{"conformer": "3", "shape": "C1-N2-C4-C5 148°; C5-N6-S7-C8 168°", "relative_energy_kj_per_mol": 5.0}

CN(C)[C@@H]1C[N@]1S(C)(=O)=O

{"conformer": "1", "shape": "C1-N2-C4-C5 164°; C5-N6-S7-C8 111°", "relative_energy_kj_per_mol": 0.0}
{"conformer": "2", "shape": "C1-N2-C4-C5 19°; C5-N6-S7-C8 120°", "relative_energy_kj_per_mol": 0.7}
{"conformer": "3", "shape": "C1-N2-C4-C5 160°; C5-N6-S7-C8 -29°", "relative_energy_kj_per_mol": 7.2}